Isomers of C6H11NO5 (computed, isolated molecules, 298.15 K, ±2 kJ/mol):

isomer: enthalpy above the lowest of these (kJ/mol)
CC(C)(C)CC(=O)OO[N+](=O)[O-]: 616.6
O=C(CCCO)C[C@@H](O)[N+](=O)[O-]: 328.4
CC(=O)OCCCCO[N+](=O)[O-]: 407.7
CC(=O)OC[C@@H](CCO)[N+](=O)[O-]: 302.0
COC(=O)CNC(=O)OCCO: 21.6
COC(C[N+](=O)[O-])(OC)C(C)=O: 411.6
CC(C)COC(=O)CO[N+](=O)[O-]: 419.0
CC(=O)OCOC(=O)NCCO: 0.0
COCCC(=O)C[C@@H](O)[N+](=O)[O-]: 373.7
CC(=O)O[C@@H](CO)CC[N+](=O)[O-]: 293.4
COC(=O)COC(=O)NCCO: 20.7
COCNC(=O)OCC(=O)OC: 58.8